## Calculated conformers (isolated molecules, atoms numbered as in the SMILES, hydrogens last, ±0.1 kcal/mol)

### CN[C@H]1CCN[C@H](OC(F)(F)F)[C@@H]1B(O)O

{"conformer": "1", "shape": "C1-N2-C3-C4 70°; N6-C7-O8-C9 100°; C7-O8-C9-F10 -175°; C7-C13-B14-O15 153°; C13-B14-O15-H29 178°; N2 on C3 axial; O8 on C7 equatorial; B14 on C13 axial; hydrogen bond O16-H···N6 1.98 Å", "energy_above_the_lowest_kcal_per_mol": 0.00}
{"conformer": "2", "shape": "C1-N2-C3-C4 168°; N6-C7-O8-C9 100°; C7-O8-C9-F10 -174°; C7-C13-B14-O15 -29°; C13-B14-O15-H29 2°; N2 on C3 axial; O8 on C7 equatorial; B14 on C13 axial; hydrogen bond O15-H···N6 1.97 Å", "energy_above_the_lowest_kcal_per_mol": 0.10}
{"conformer": "3", "shape": "C1-N2-C3-C4 65°; N6-C7-O8-C9 86°; C7-O8-C9-F10 -175°; C7-C13-B14-O15 51°; C13-B14-O15-H29 -177°; N2 on C3 equatorial; O8 on C7 axial; B14 on C13 equatorial; hydrogen bond N2-H···O16 2.21 Å", "energy_above_the_lowest_kcal_per_mol": 3.26}
{"conformer": "4", "shape": "C1-N2-C3-C4 -50°; N6-C7-O8-C9 86°; C7-O8-C9-F10 -177°; C7-C13-B14-O15 -54°; C13-B14-O15-H29 5°; N2 on C3 equatorial; O8 on C7 axial; B14 on C13 equatorial; hydrogen bond O15-H···O8 2.11 Å", "energy_above_the_lowest_kcal_per_mol": 4.77}
{"conformer": "5", "shape": "C1-N2-C3-C4 176°; N6-C7-O8-C9 105°; C7-O8-C9-F10 -57°; C7-C13-B14-O15 -35°; C13-B14-O15-H29 178°; N2 on C3 axial; O8 on C7 equatorial; B14 on C13 axial; hydrogen bond N6-H···O15 2.25 Å", "energy_above_the_lowest_kcal_per_mol": 10.37}

### CN[C@H]1CCN[C@](S)(P(C)C)CS1

{"conformer": "1", "shape": "C1-N2-C3-C4 -60°; N6-C7-S8-H24 -80°; N6-C7-P9-C10 -175°", "energy_above_the_lowest_kcal_per_mol": 0.00}
{"conformer": "2", "shape": "C1-N2-C3-C4 -62°; N6-C7-S8-H24 61°; N6-C7-P9-C10 73°", "energy_above_the_lowest_kcal_per_mol": 0.13}
{"conformer": "3", "shape": "C1-N2-C3-C4 157°; N6-C7-S8-H24 60°; N6-C7-P9-C10 73°", "energy_above_the_lowest_kcal_per_mol": 0.63}
{"conformer": "4", "shape": "C1-N2-C3-C4 -60°; N6-C7-S8-H24 80°; N6-C7-P9-C10 -51°", "energy_above_the_lowest_kcal_per_mol": 0.91}
{"conformer": "5", "shape": "C1-N2-C3-C4 -62°; N6-C7-S8-H24 60°; N6-C7-P9-C10 -46°", "energy_above_the_lowest_kcal_per_mol": 1.76}

### CN[C@H]1CCNC1

{"conformer": "1", "shape": "C1-N2-C3-C4 168°", "energy_above_the_lowest_kcal_per_mol": 0.00}
{"conformer": "2", "shape": "C1-N2-C3-C4 173°", "energy_above_the_lowest_kcal_per_mol": 0.83}
{"conformer": "3", "shape": "C1-N2-C3-C4 81°", "energy_above_the_lowest_kcal_per_mol": 1.20}
{"conformer": "4", "shape": "C1-N2-C3-C4 176°", "energy_above_the_lowest_kcal_per_mol": 1.20}
{"conformer": "5", "shape": "C1-N2-C3-C4 -66°", "energy_above_the_lowest_kcal_per_mol": 3.65}